Bond lengths and angles of OCNc1cccc(/N=N/c2cccc(B(O)O)c2)c1, computed (isolated molecules, atoms numbered as in the SMILES, hydrogens last)

bond     length (Å)
O1-C2    1.410
C2-N3    1.436
N3-C4    1.396
C4:C5    1.397
C5:C6    1.391
C6:C7    1.387
C7:C8    1.394
C8-N9    1.424
N9=N10   1.251
N10-C11  1.424
C11:C12  1.397
C12:C13  1.385
C13:C14  1.394
C14:C15  1.397
C15-B16  1.565
B16-O17  1.367
B16-O18  1.360
C15:C19  1.400
C8:C20   1.392
C20:C4   1.396
C19:C11  1.389

angle        value (degrees)
O1-C2-N3     112.4
C2-N3-C4     120.6
N3-C4-C5     119.9
N3-C4-C20    121.2
C5-C4-C20    118.9
C4-C5-C6     120.5
C5-C6-C7     121.0
C6-C7-C8     118.3
C7-C8-N9     124.1
C7-C8-C20    121.5
N9-C8-C20    114.5
C8-N9-N10    114.2
N9-N10-C11   114.0
N10-C11-C12  124.0